Computed bonds broken and formed (isolated molecules, 298.15 K, bond dissociation enthalpies in kJ/mol, from a machine-learned potential, ±3 kJ/mol)

C=CC(OC(=O)CC)c1ccc(Cl)cc1 + ammonia, N → CCC(N)=O + C=CC(O)c1ccc(Cl)cc1: ΔH 13.7 kJ/mol
  broken: C-O in C=CC(OC(=O)CC)c1ccc(Cl)cc1 423.0, N-H in ammonia, N 448.6
  formed: C-N in CCC(N)=O 410.4, O-H in C=CC(O)c1ccc(Cl)cc1 447.5